Tautomeric equilibria, calculated (isolated molecules, 298.15 K, from a machine-learned potential, ±0.5 kcal/mol)

| tautomer A | tautomer B | ΔH (A to B) (kcal/mol) | ΔG (A to B) (kcal/mol) |
| --- | --- | --- | --- |
| O=S(=O)(Nc1ccc[nH]1)C1CCCCN1 | O=S(=O)(N=C1CC=CN1)C1CCCCN1 | 1.3 | 1.3 |
| O=S(=O)(Nc1ccc[nH]1)C1CCCCN1 | O=S(=O)(NC1=NC=CC1)C1CCCCN1 | 8.2 | 7.9 |
| O=C1CCC(c2cccs2)N1 | OC1=CCC(c2cccs2)N1 | 26.2 | 26.4 |
| O=C1CCC(c2cccs2)N1 | OC1=NC(c2cccs2)CC1 | 11.8 | 11.8 |
| COCNC(=O)N[SiH3] | COCNC(O)=N[SiH3] | 15.5 | 15.2 |
| COCNC(=O)N[SiH3] | COCN=C(O)N[SiH3] | 13.3 | 13.7 |
| CSCC(C)C=O | CSCC(C)=CO | 4.7 | 5.4 |